# Reaction enthalpies from bond strengths (calculated, gas phase, 298.15 K, bond dissociation enthalpies in kJ/mol, ±3 kJ/mol)

Cc1ccc(C(O)C(O)CCC#N)cc1 + CCl → Cc1ccc(C)cc1 + N#CCCC(O)C(O)Cl; broken C-C in Cc1ccc(C(O)C(O)CCC#N)cc1 422, C-Cl in CCl 350; formed C-C in Cc1ccc(C)cc1 432, C-Cl in N#CCCC(O)C(O)Cl 354; ΔH 772 - 786 = -14 kJ/mol